**Computed bond strengths (isolated molecules, 298.15 K, from a machine-learned potential, ±0.02 eV)**

CC(=O)N=CC1CCC1:

bond	radicals formed	bond dissociation enthalpy (eV)
C-C	methyl radical, [CH3] + O=[C]N=CC1CCC1	3.180
C-N	acetyl radical, C[C]=O + [N]=CC1CCC1	3.316
C-C	[CH]=NC(C)=O + [CH]1CCC1	4.042
C-H	[CH2]C(=O)N=CC1CCC1 + hydrogen atom, [H]	4.202
C-H	CC(=O)N=[C]C1CCC1 + hydrogen atom, [H]	4.218
C-H	CC(=O)N=C[C]1CCC1 + hydrogen atom, [H]	3.719
C-H	CC(=O)N=CC1[CH]CC1 + hydrogen atom, [H]	4.367
C-H	CC(=O)N=CC1C[CH]C1 + hydrogen atom, [H]	4.345

Nc1nc(=O)[nH]cc1Oc1ccccc1:

bond	radicals formed	bond dissociation enthalpy (eV)
C-N	amino radical, [NH2] + O=c1n[c]c(Oc2ccccc2)c[nH]1	4.717
C-O	Nc1[c]c[nH]c(=O)n1 + phenoxy radical, [O]c1ccccc1	3.547
C-O	Nc1nc(=O)[nH]cc1[O] + phenyl radical, [c]1ccccc1	3.010
N-H	[NH]c1nc(=O)[nH]cc1Oc1ccccc1 + hydrogen atom, [H]	4.707
N-H	NC1=NC(=O)[N]C=C1Oc1ccccc1 + hydrogen atom, [H]	4.156
C-H	Nc1nc(=O)[nH][c]c1Oc1ccccc1 + hydrogen atom, [H]	4.949
C-H	Nc1nc(=O)[nH]cc1Oc1[c]cccc1 + hydrogen atom, [H]	4.980
C-H	Nc1nc(=O)[nH]cc1Oc1c[c]ccc1 + hydrogen atom, [H]	4.893
C-H	Nc1nc(=O)[nH]cc1Oc1cc[c]cc1 + hydrogen atom, [H]	4.936

O=S(=O)(c1nc(Oc2cc(Cl)ncc2Cl)c[nH]1)C1CNCNC1:

bond	radicals formed	bond dissociation enthalpy (eV)
C-S	O=[S](=O)C1CNCNC1 + Clc1cc(Oc2c[nH][c]n2)c(Cl)cn1	3.634
C-O	O=S(=O)(c1n[c]c[nH]1)C1CNCNC1 + [O]c1cc(Cl)ncc1Cl	3.968
C-O	[O]c1c[nH]c(S(=O)(=O)C2CNCNC2)n1 + Clc1[c]cc(Cl)nc1	3.370
C-Cl	O=S(=O)(c1nc(Oc2c[c]ncc2Cl)c[nH]1)C1CNCNC1 + chlorine atom, [Cl]	4.033
C-Cl	O=S(=O)(c1nc(Oc2[c]cnc(Cl)c2)c[nH]1)C1CNCNC1 + chlorine atom, [Cl]	4.189
C-S	O=[S](=O)c1nc(Oc2cc(Cl)ncc2Cl)c[nH]1 + [CH]1CNCNC1	3.340
C-H	O=S(=O)(c1nc(Oc2[c]c(Cl)ncc2Cl)c[nH]1)C1CNCNC1 + hydrogen atom, [H]	5.006
C-H	O=S(=O)(c1nc(Oc2cc(Cl)n[c]c2Cl)c[nH]1)C1CNCNC1 + hydrogen atom, [H]	4.753
C-H	O=S(=O)(c1nc(Oc2cc(Cl)ncc2Cl)[c][nH]1)C1CNCNC1 + hydrogen atom, [H]	5.312
N-H	O=S(=O)(C1=NC(Oc2cc(Cl)ncc2Cl)=C[N]1)C1CNCNC1 + hydrogen atom, [H]	4.171
C-H	O=S(=O)([C]1CNCNC1)c1nc(Oc2cc(Cl)ncc2Cl)c[nH]1 + hydrogen atom, [H]	4.112
C-H	O=S(=O)(c1nc(Oc2cc(Cl)ncc2Cl)c[nH]1)C1[CH]NCNC1 + hydrogen atom, [H]	3.849
N-H	O=S(=O)(c1nc(Oc2cc(Cl)ncc2Cl)c[nH]1)C1C[N]CNC1 + hydrogen atom, [H]	4.188
C-H	O=S(=O)(c1nc(Oc2cc(Cl)ncc2Cl)c[nH]1)C1CN[CH]NC1 + hydrogen atom, [H]	4.027

C#CCc1ncccc1B(O)O:

bond	radicals formed	bond dissociation enthalpy (eV)
C-C	[C]#C + [CH2]c1ncccc1B(O)O	5.015
C-C	C#C[CH2] + OB(O)c1[c]nccc1	3.722
C-B	C#CCc1[c]cccn1 + O[B]O	5.159
B-O	C#CCc1ncccc1[B]O + hydroxyl radical, [OH]	6.504
C-H	[C]#CCc1ncccc1B(O)O + hydrogen atom, [H]	5.788
C-H	C#C[CH]c1ncccc1B(O)O + hydrogen atom, [H]	3.687
C-H	C#CCc1n[c]ccc1B(O)O + hydrogen atom, [H]	4.650
C-H	C#CCc1nc[c]cc1B(O)O + hydrogen atom, [H]	4.914
C-H	C#CCc1ncc[c]c1B(O)O + hydrogen atom, [H]	4.860
O-H	C#CCc1ncccc1B([O])O + hydrogen atom, [H]	5.036